**Heats of reaction, computed (isolated molecules, 298.15 K, from a machine-learned potential, ±0.6 kcal/mol)**

{"reaction": "COC1CN(S)CCO1 + chlorine (ClCl) = COC1OCCN(S)C1Cl + hydrogen chloride (Cl)", "type": "chlorination of a saturated carbon", "heat_of_reaction_kcal_per_mol": -33.9}
{"reaction": "COC1CN(S)CCO1 + chlorine (ClCl) = COC1(Cl)CN(S)CCO1 + hydrogen chloride (Cl)", "type": "chlorination of a saturated carbon", "heat_of_reaction_kcal_per_mol": -37.1}